Geometry, computed (isolated molecules, Å, at the energy minimum):

C/C(=C/C(F)F)CC#N, C6H7F2N

Rotational constants (GHz): 2.880, 0.837, 0.744

16
C/C(=C/C(F)F)CC#N C6H7F2N
C 0.2736 1.3487 -1.3443
C -0.0073 0.2523 -0.3656
C 0.0173 -1.0348 -0.7148
C -0.2490 -2.1683 0.2208
F -0.0233 -3.3421 -0.4179
F -1.5556 -2.1770 0.6217
C -0.3665 0.6959 1.0346
C 0.6450 1.5942 1.5979
N 1.4527 2.3009 2.0266
H -0.5762 2.0296 -1.4115
H 1.1325 1.9375 -1.0215
H 0.4766 0.9469 -2.3330
H 0.2378 -1.3200 -1.7347
H 0.3623 -2.1604 1.1228
H -0.5056 -0.1412 1.7142
H -1.3143 1.2376 1.0047

C/C(=C\C(F)F)CCl, C5H7ClF2

Rotational constants (GHz): 3.587, 0.682, 0.653

15
C/C(=C\C(F)F)CCl C5H7ClF2
C 0.3691 1.0792 1.0361
C 0.2739 0.2607 -0.2146
C -0.4009 -0.8830 -0.3630
C -1.1904 -1.5716 0.6893
F -0.6534 -2.7999 0.9380
F -2.4562 -1.7905 0.2382
C 1.0426 0.7860 -1.3870
Cl 0.3720 2.3525 -1.9494
H 0.0403 2.0980 0.8347
H -0.2221 0.6837 1.8552
H 1.4090 1.1338 1.3618
H -0.4017 -1.3949 -1.3179
H -1.2614 -1.0437 1.6354
H 0.9997 0.1069 -2.2315
H 2.0794 0.9829 -1.1252

C/C(=C/C(F)F)CF, C5H7F3

Rotational constants (GHz): 3.366, 1.015, 0.936

15
C/C(=C/C(F)F)CF C5H7F3
C 0.8918 -0.3922 1.6853
C 0.2075 -0.1877 0.3686
C -0.1102 1.0312 -0.0759
C -0.7736 1.3459 -1.3691
F -2.0992 1.6063 -1.1754
F -0.2291 2.4817 -1.8825
C -0.1296 -1.4486 -0.3649
F 1.0152 -2.2240 -0.5082
H 0.2842 -1.0241 2.3348
H 1.8427 -0.9024 1.5401
H 1.0717 0.5550 2.1866
H 0.1072 1.9019 0.5302
H -0.6975 0.5729 -2.1291
H -0.5381 -1.2810 -1.3572
H -0.8430 -2.0348 0.2166

C/C(=C\C(F)F)CF, C5H7F3

Rotational constants (GHz): 3.041, 1.077, 0.937

15
C/C(=C\C(F)F)CF C5H7F3
C -0.2814 1.5271 0.0640
C -0.3410 0.0449 0.2831
C 0.4436 -0.8786 -0.2725
C 1.5477 -0.6058 -1.2249
F 1.2821 -1.1936 -2.4265
F 2.6986 -1.1748 -0.7670
C -1.4242 -0.3563 1.2377
F -1.4646 -1.7177 1.4450
H -0.0828 2.0413 1.0055
H -1.2421 1.8904 -0.3041
H 0.4804 1.8234 -0.6489
H 0.2969 -1.9236 -0.0363
H 1.7528 0.4445 -1.4112
H -2.3976 -0.0471 0.8514
H -1.2683 0.1260 2.2048

C/C(=C/C(F)F)[Si](C)(C)C, C7H14F2Si

Rotational constants (GHz): 1.511, 0.689, 0.621

24
C/C(=C/C(F)F)[Si](C)(C)C C7H14F2Si
C -1.3413 1.9996 -0.2580
C -0.4246 0.9910 0.3896
C 0.0052 1.2318 1.6354
C 0.9038 0.3429 2.4144
F 2.0429 1.0103 2.7582
F 0.3053 -0.0161 3.5866
Si 0.0377 -0.5386 -0.6280
C 1.8875 -0.6162 -0.8846
C -0.7825 -0.3896 -2.2992
C -0.5893 -2.0882 0.2078
H -2.2983 1.5450 -0.5184
H -0.9137 2.3780 -1.1874
H -1.5319 2.8446 0.4027
H -0.2923 2.1285 2.1727
H 1.1983 -0.5697 1.9022
H 2.4441 -0.7432 0.0437
H 2.2454 0.2994 -1.3573
H 2.1401 -1.4512 -1.5406
H -1.8673 -0.3185 -2.2170
H -0.5534 -1.2715 -2.8996
H -0.4302 0.4844 -2.8483
H -0.1760 -2.2291 1.2065
H -1.6754 -2.0560 0.3046
H -0.3340 -2.9675 -0.3860

C/C(=C\C(F)F)[Si](C)(C)C, C7H14F2Si

Rotational constants (GHz): 1.765, 0.541, 0.521

24
C/C(=C\C(F)F)[Si](C)(C)C C7H14F2Si
C 1.0849 1.7599 -0.1277
C 0.5828 0.3680 -0.4183
C 1.0547 -0.4093 -1.4035
C 2.1333 -0.0657 -2.3689
F 3.1011 -1.0265 -2.3317
F 1.6362 -0.0746 -3.6399
Si -0.7890 -0.2839 0.6919
C -0.1825 -0.2511 2.4591
C -1.2413 -2.0252 0.2025
C -2.2747 0.8367 0.5233
H 1.8636 2.1014 -0.8051
H 1.4796 1.8137 0.8880
H 0.2626 2.4748 -0.1829
H 0.6519 -1.4031 -1.5659
H 2.6158 0.8935 -2.2104
H -0.9432 -0.6495 3.1322
H 0.0472 0.7639 2.7861
H 0.7180 -0.8549 2.5775
H -2.0482 -2.3906 0.8394
H -0.3975 -2.7070 0.3132
H -1.5869 -2.0779 -0.8304
H -2.6396 0.8530 -0.5043
H -3.0892 0.4927 1.1626
H -2.0396 1.8616 0.8132